**Bonds broken and formed, computed (isolated molecules, 298.15 K, bond dissociation enthalpies in kJ/mol, ±2 kJ/mol)**

N#CCC1CC(=O)NC1=O + ClCl (chlorine) -> Cl (hydrogen chloride) + N#CCC1(Cl)CC(=O)NC1=O; broken H-C in N#CCC1CC(=O)NC1=O 387, Cl-Cl in ClCl (chlorine) 242; formed H-Cl in Cl (hydrogen chloride) 431, C-Cl in N#CCC1(Cl)CC(=O)NC1=O 307; ΔH 629 - 738 = -109 kJ/mol